**Calculated tautomers (gas phase, 298.15 K, ±1.9 kJ/mol)**

tautomer A: tautomer B | ΔH (A to B) (kJ/mol) | ΔG (A to B) (kJ/mol)
COC(=O)C1C=CC(S)=N1: COC(=O)c1ccc(S)[nH]1 | -81.5 | -81.8
COC(=O)C1C=CC(=S)N1: COC(=O)c1ccc(S)[nH]1 | -42.5 | -43.4
COC(O)=C1C=CC(S)=N1: COC(=O)c1ccc(S)[nH]1 | -100.8 | -101.7
COC(=O)C1=CCC(S)=N1: COC(=O)c1ccc(S)[nH]1 | -72.0 | -72.1
COC(=O)C1C=CC(SC)=N1: COC(=O)c1ccc(SC)[nH]1 | -72.4 | -73.0
COC(O)=C1C=CC(SC)=N1: COC(=O)c1ccc(SC)[nH]1 | -96.8 | -98.2
COC1=NC(=C(O)O)C=C1: COc1ccc(C(=O)O)[nH]1 | -78.8 | -79.9
COC1=NC(C(=O)O)C=C1: COc1ccc(C(=O)O)[nH]1 | -42.0 | -42.6
COC1=NC(C(C)=O)C=C1: COc1ccc(C(C)=O)[nH]1 | -46.7 | -48.4
C=C(O)C1C=CC(OC)=N1: COc1ccc(C(C)=O)[nH]1 | -93.6 | -98.0
C=C(O)C1=CCC(OC)=N1: COc1ccc(C(C)=O)[nH]1 | -81.9 | -85.8
COC1=NC(=C(C)O)C=C1: COc1ccc(C(C)=O)[nH]1 | -28.5 | -32.6
COC1=NC(C(N)=O)C=C1: COc1ccc(C(N)=O)[nH]1 | -27.5 | -28.7
COC1=NC(C(=N)O)C=C1: COc1ccc(C(N)=O)[nH]1 | -82.1 | -84.5
COC1=NC(=C(N)O)C=C1: COc1ccc(C(N)=O)[nH]1 | -59.2 | -61.6
COc1ccc(C(=N)O)[nH]1: COc1ccc(C(N)=O)[nH]1 | -54.4 | -55.6
COC1=NC(N=C(C)O)=CC1: COc1ccc(NC(C)=O)[nH]1 | -30.0 | -34.3
COc1ccc(N=C(C)O)[nH]1: COc1ccc(NC(C)=O)[nH]1 | -41.9 | -44.9
C=C(O)NC1=CCC(OC)=N1: COc1ccc(NC(C)=O)[nH]1 | -98.6 | -102.2
COC1=CCC(=NC(C)=O)N1: COc1ccc(NC(C)=O)[nH]1 | -20.4 | -22.9